**Torsional energies of O=C=C/C=C/c1ccc(Cl)cc1, calculated (isolated molecules, the rest relaxed at each angle, atoms numbered as in the SMILES, hydrogens last, ±0.4 kJ/mol)**

{"c4_c5_c6_c7_angle_degrees": 0, "relative_energy_kj_per_mol": 0}
{"c4_c5_c6_c7_angle_degrees": 30, "relative_energy_kj_per_mol": 1}
{"c4_c5_c6_c7_angle_degrees": 60, "relative_energy_kj_per_mol": 9}
{"c4_c5_c6_c7_angle_degrees": 90, "relative_energy_kj_per_mol": 16}
{"c4_c5_c6_c7_angle_degrees": 120, "relative_energy_kj_per_mol": 9}
{"c4_c5_c6_c7_angle_degrees": 150, "relative_energy_kj_per_mol": 1}
{"c4_c5_c6_c7_angle_degrees": 180, "relative_energy_kj_per_mol": 0}
{"c4_c5_c6_c7_angle_degrees": 210, "relative_energy_kj_per_mol": 1}
{"c4_c5_c6_c7_angle_degrees": 240, "relative_energy_kj_per_mol": 9}
{"c4_c5_c6_c7_angle_degrees": 270, "relative_energy_kj_per_mol": 16}
{"c4_c5_c6_c7_angle_degrees": 300, "relative_energy_kj_per_mol": 9}
{"c4_c5_c6_c7_angle_degrees": 330, "relative_energy_kj_per_mol": 1}